Isomers, calculated (isolated molecules, 298.15 K)

C14H15ClO (±1.1 kJ/mol):

isomer	ΔH relative to the lowest isomer listed (kJ/mol)
C=CCC(=C)CO/C=C/c1ccc(Cl)cc1	3.4
C=CCC(=C)CO/C=C\c1ccc(Cl)cc1	0.0

C6H14O2Si (±0.8 kJ/mol):

isomer	ΔH relative to the lowest isomer listed (kJ/mol)
C=C(C)[C@@H](O)[C@H](O)C[SiH3]	0.0
C=C(C)[C@@H](O)[C@@H](O)C[SiH3]	4.2

C8H14O3 (±0.9 kJ/mol):

isomer	ΔH relative to the lowest isomer listed (kJ/mol)
CC#C[C@@H](O)[C@H](O)CCOC	0.0
CC#C[C@@H](O)[C@@H](O)CCOC	0.0

C7H15O3P (±2 kJ/mol):

isomer	ΔH relative to the lowest isomer listed (kJ/mol)
O=P(O)(O)CCCCC1CC1	0.0
COCCC(=O)OCP(C)C	277.3
C[C@@H](CP(C)C)OC(=O)CO	216.6

C8H15OP (±1.9 kJ/mol):

isomer	ΔH relative to the lowest isomer listed (kJ/mol)
C=CCC[C@@H](C=O)P(C)C	13.1
C=C(C)C[C@@H](C=O)P(C)C	0.0
C=CC[C@@H](C=O)CP(C)C	18.7
CP(C)[C@@H](C=O)CC1CC1	38.8

C8H20N2O (±2 kJ/mol):

isomer	ΔH relative to the lowest isomer listed (kJ/mol)
COCC[C@@H](CN)CN(C)C	97.4
CN(C)C[C@@](N)(O)C(C)(C)C	0.0

C8H12ClF3N2OS (±1.1 kJ/mol):

isomer	ΔH relative to the lowest isomer listed (kJ/mol)
FC(F)(F)OCN[C@@H]1S[C@@H]2CCN[C@H]2[C@@H]1Cl	41.7
FC(F)(F)OCN[C@@H]1S[C@@H]2CCN[C@@H]2[C@@H]1Cl	0.0
FC(F)(F)OCN[C@@H]1S[C@H]2CCN[C@@H]2[C@@H]1Cl	32.3
FC(F)(F)OCN[C@@H]1S[C@@H]2CCN[C@H]2[C@H]1Cl	33.9

C12H12N4O2S (±3 kJ/mol):

isomer	ΔH relative to the lowest isomer listed (kJ/mol)
Cc1cccc(S(C)(=O)=O)c1/N=C/c1cncnn1	207.2
CCc1nccc(OC(=O)N2CCc3csnc32)n1	0.0